**Geometry, calculated (isolated molecules, Å, at the energy minimum)**

**C=CCC/C(O)=C/C(F)(F)F, C7H9F3O**

Rotational constants (GHz): 1.862, 0.597, 0.549

20
C7H9F3O
H 0.674 -0.924 2.252
C -0.181 0.434 0.884
F -0.579 3.077 -1.241
H 1.741 -1.264 -1.423
H 1.267 -2.670 0.658
F -0.341 3.888 0.729
C -0.662 2.772 0.061
H 1.805 -0.279 1.062
O -1.450 0.033 1.107
H -0.442 -2.282 0.502
C 0.792 -0.655 1.200
H -1.185 -2.087 -1.779
H -0.006 -1.518 -3.085
C 0.759 -1.616 -1.124
H 1.261 1.819 0.286
C 0.564 -1.900 0.332
F -1.974 2.543 0.312
C -0.193 -1.746 -2.046
C 0.208 1.634 0.428
H -2.058 0.745 0.888

**C=CCC/C(O)=C/C(N)=O, C7H11NO2**

Rotational constants (GHz): 2.396, 0.673, 0.600

21
C7H11NO2
N -3.240 0.986 1.540
C 0.318 -0.955 -1.232
H -3.819 1.759 1.808
H -3.270 0.135 2.066
O -0.467 1.250 -1.549
C -1.512 0.032 0.179
C 3.031 -0.944 1.092
C 2.128 -0.270 0.382
C -2.369 1.157 0.517
H 2.424 -1.361 -1.420
H 0.094 -1.849 -0.651
H 1.983 0.327 -1.656
H 1.581 0.541 0.854
H 0.140 -1.177 -2.286
H -1.578 -0.893 0.731
H 3.595 -1.757 0.654
O -2.323 2.236 -0.091
C -0.614 0.140 -0.830
H -1.127 1.896 -1.185
H 3.235 -0.696 2.123
C 1.790 -0.557 -1.047

**C=CCC/C(O)=C\C(N)=O, C7H11NO2**

Rotational constants (GHz): 3.161, 0.639, 0.564

21
C7H11NO2
O -0.417 1.207 1.218
H 3.092 0.676 1.005
H -4.204 -1.134 -0.048
H -2.613 0.360 0.531
H 0.514 1.459 1.220
H 1.804 2.825 -0.755
C 2.419 2.392 0.023
H 3.001 3.069 0.633
C -0.569 0.039 0.544
C -1.826 -0.320 0.231
H -3.907 -2.569 -0.959
C 0.677 -0.735 0.249
C 2.465 1.072 0.212
H 2.407 -0.657 -1.005
N -3.576 -1.699 -0.586
C -2.221 -1.550 -0.474
H 0.391 -1.641 -0.274
H 1.195 0.544 -1.423
C 1.699 0.060 -0.585
H 1.134 -1.019 1.202
O -1.464 -2.379 -0.961

**C=CCC/C(O)=C/C1CC1, C9H14O**

Rotational constants (GHz): 2.009, 0.831, 0.715

24
C9H14O
C -0.046 -1.577 2.051
C 0.697 2.254 -0.745
C 0.024 -2.214 0.674
H 1.405 -3.258 2.068
C 0.126 -1.348 -0.527
H 0.175 0.256 -2.591
H -0.544 -3.130 0.563
H -1.796 -0.699 0.740
H 2.055 -1.701 1.372
H 1.645 2.805 1.055
H -0.549 2.636 -2.430
H -1.579 0.434 -2.582
C 0.716 2.652 0.525
H -0.666 -2.045 2.802
C 1.192 -2.304 1.613
H 0.953 -1.494 -1.209
H -0.204 2.836 1.065
C -0.759 -0.385 -0.811
C -0.678 0.543 -1.975
H 1.638 2.066 -1.254
H -1.420 2.284 -0.941
H 0.012 -0.499 2.099
C -0.549 2.009 -1.535
O -1.845 -0.120 -0.028

**C=CCC/C(O)=C\C1CC1, C9H14O**

Rotational constants (GHz): 1.705, 0.794, 0.577

24
C9H14O
H -0.098 0.158 1.186
C -1.544 3.299 0.457
H -1.715 -0.469 1.491
H -0.886 1.181 -0.944
H -1.884 4.123 1.068
H 2.650 -1.288 -1.849
H -2.471 0.458 -0.706
H 2.171 -1.766 1.151
H 3.913 -1.314 -0.534
C 0.527 -1.979 -0.275
C 1.810 -1.400 0.197
H 1.480 0.595 -0.711
H -0.798 3.513 -0.297
H -1.599 -2.825 -1.027
H -2.777 1.891 1.382
C 2.183 0.023 -0.125
C -2.030 2.069 0.615
O -1.836 -2.039 -0.527
C -1.000 -0.213 0.705
H 0.584 -2.914 -0.826
C -0.686 -1.458 -0.055
C 2.891 -1.110 -0.811
C -1.609 0.878 -0.185
H 2.725 0.587 0.618

**C=CCC/C(O)=C/CC(=O)O, C8H12O3**

Rotational constants (GHz): 1.604, 0.716, 0.610

23
C8H12O3
C 2.175 -0.739 -1.284
O 0.276 1.693 -0.642
C 1.306 0.147 0.853
H 3.266 -0.675 0.545
C 0.317 0.985 0.516
O 2.489 -2.038 -1.332
H -2.249 -2.296 -0.881
C -0.878 1.252 1.373
C -2.223 -0.658 0.446
C -2.181 0.817 0.688
H -2.280 1.348 -0.259
H -0.757 0.735 2.325
O 1.617 -0.175 -2.201
H 0.819 1.254 -1.316
H -3.019 1.112 1.322
H -2.224 -0.618 -1.659
H 2.165 -2.371 -2.179
C 2.540 -0.070 0.010
H 1.220 -0.398 1.780
C -2.233 -1.222 -0.761
H 2.998 0.887 -0.247
H -0.923 2.323 1.578
H -2.218 -1.295 1.326